# Acidities of CC(=O)OCOCCF (calculated, isolated molecules, 298.15 K, from a machine-learned potential, ±0.02 eV)

ion formed	atom	deprotonation enthalpy (eV)
[CH2-]C(=O)OCOCCF	C	15.638